Calculated effects of one substituent (isolated molecules, 298.15 K, from a machine-learned potential, ±0.03 eV)

Bond dissociation enthalpy:

{"substituent": "carbamoyl", "molecule": "NC(=O)CNC(=O)c1cccc(C(F)(F)F)c1", "product": "NC(=O)CNC(=O)c1c[c]cc(C(F)(F)F)c1 + [H]", "bond_dissociation_enthalpy_ev": 4.907}
{"substituent": "cyclopropyl", "molecule": "O=C(NCC1CC1)c1cccc(C(F)(F)F)c1", "product": "O=C(NCC1CC1)c1c[c]cc(C(F)(F)F)c1 + [H]", "bond_dissociation_enthalpy_ev": 4.912}
{"substituent": "hydroxy", "molecule": "O=C(NCO)c1cccc(C(F)(F)F)c1", "product": "O=C(NCO)c1c[c]cc(C(F)(F)F)c1 + [H]", "bond_dissociation_enthalpy_ev": 4.913}
{"substituent": "aminomethyl", "molecule": "NCCNC(=O)c1cccc(C(F)(F)F)c1", "product": "NCCNC(=O)c1c[c]cc(C(F)(F)F)c1 + [H]", "bond_dissociation_enthalpy_ev": 4.914}
{"substituent": "isopropyl", "molecule": "CC(C)CNC(=O)c1cccc(C(F)(F)F)c1", "product": "CC(C)CNC(=O)c1c[c]cc(C(F)(F)F)c1 + [H]", "bond_dissociation_enthalpy_ev": 4.917}
{"substituent": "tert-butyl", "molecule": "CC(C)(C)CNC(=O)c1cccc(C(F)(F)F)c1", "product": "CC(C)(C)CNC(=O)c1c[c]cc(C(F)(F)F)c1 + [H]", "bond_dissociation_enthalpy_ev": 4.917}
{"substituent": "ethyl", "molecule": "CCCNC(=O)c1cccc(C(F)(F)F)c1", "product": "CCCNC(=O)c1c[c]cc(C(F)(F)F)c1 + [H]", "bond_dissociation_enthalpy_ev": 4.918}
{"substituent": "acetyl", "molecule": "CC(=O)CNC(=O)c1cccc(C(F)(F)F)c1", "product": "CC(=O)CNC(=O)c1c[c]cc(C(F)(F)F)c1 + [H]", "bond_dissociation_enthalpy_ev": 4.918}
{"substituent": "vinyl", "molecule": "C=CCNC(=O)c1cccc(C(F)(F)F)c1", "product": "C=CCNC(=O)c1c[c]cc(C(F)(F)F)c1 + [H]", "bond_dissociation_enthalpy_ev": 4.919}
{"substituent": "acetamido", "molecule": "CC(=O)NCNC(=O)c1cccc(C(F)(F)F)c1", "product": "CC(=O)NCNC(=O)c1c[c]cc(C(F)(F)F)c1 + [H]", "bond_dissociation_enthalpy_ev": 4.920}
{"substituent": "methoxycarbonyl", "molecule": "COC(=O)CNC(=O)c1cccc(C(F)(F)F)c1", "product": "COC(=O)CNC(=O)c1c[c]cc(C(F)(F)F)c1 + [H]", "bond_dissociation_enthalpy_ev": 4.920}
{"substituent": "H", "molecule": "CNC(=O)c1cccc(C(F)(F)F)c1", "product": "CNC(=O)c1c[c]cc(C(F)(F)F)c1 + [H]", "bond_dissociation_enthalpy_ev": 4.920}
{"substituent": "amino", "molecule": "NCNC(=O)c1cccc(C(F)(F)F)c1", "product": "NCNC(=O)c1c[c]cc(C(F)(F)F)c1 + [H]", "bond_dissociation_enthalpy_ev": 4.920}
{"substituent": "carboxy", "molecule": "O=C(O)CNC(=O)c1cccc(C(F)(F)F)c1", "product": "O=C(O)CNC(=O)c1c[c]cc(C(F)(F)F)c1 + [H]", "bond_dissociation_enthalpy_ev": 4.921}
{"substituent": "ethynyl", "molecule": "C#CCNC(=O)c1cccc(C(F)(F)F)c1", "product": "C#CCNC(=O)c1c[c]cc(C(F)(F)F)c1 + [H]", "bond_dissociation_enthalpy_ev": 4.922}
{"substituent": "methylsulfonyl", "molecule": "CS(=O)(=O)CNC(=O)c1cccc(C(F)(F)F)c1", "product": "CS(=O)(=O)CNC(=O)c1c[c]cc(C(F)(F)F)c1 + [H]", "bond_dissociation_enthalpy_ev": 4.927}
{"substituent": "fluoro", "molecule": "O=C(NCF)c1cccc(C(F)(F)F)c1", "product": "O=C(NCF)c1c[c]cc(C(F)(F)F)c1 + [H]", "bond_dissociation_enthalpy_ev": 4.928}
{"substituent": "hydroxymethyl", "molecule": "O=C(NCCO)c1cccc(C(F)(F)F)c1", "product": "O=C(NCCO)c1c[c]cc(C(F)(F)F)c1 + [H]", "bond_dissociation_enthalpy_ev": 4.928}
{"substituent": "trifluoromethyl", "molecule": "O=C(NCC(F)(F)F)c1cccc(C(F)(F)F)c1", "product": "O=C(NCC(F)(F)F)c1c[c]cc(C(F)(F)F)c1 + [H]", "bond_dissociation_enthalpy_ev": 4.928}
{"substituent": "cyano", "molecule": "N#CCNC(=O)c1cccc(C(F)(F)F)c1", "product": "N#CCNC(=O)c1c[c]cc(C(F)(F)F)c1 + [H]", "bond_dissociation_enthalpy_ev": 4.932}

Deprotonation enthalpy:

{"substituent": "nitro", "molecule": "N#CC(O)C[N+](=O)[O-]", "product": "N#CC([O-])C[N+](=O)[O-]", "deprotonation_enthalpy_ev": 14.793}
{"substituent": "2-hydroxyethyl", "molecule": "N#CC(O)CCCO", "product": "N#CC([O-])CCCO", "deprotonation_enthalpy_ev": 14.907}
{"substituent": "hydroxymethyl", "molecule": "N#CC(O)CCO", "product": "N#CC([O-])CCO", "deprotonation_enthalpy_ev": 14.914}
{"substituent": "4-(trifluoromethyl)phenyl", "molecule": "N#CC(O)Cc1ccc(C(F)(F)F)cc1", "product": "N#CC([O-])Cc1ccc(C(F)(F)F)cc1", "deprotonation_enthalpy_ev": 15.001}
{"substituent": "4-pyridyl", "molecule": "N#CC(O)Cc1ccncc1", "product": "N#CC([O-])Cc1ccncc1", "deprotonation_enthalpy_ev": 15.049}
{"substituent": "formyl", "molecule": "N#CC(O)CC=O", "product": "N#CC([O-])CC=O", "deprotonation_enthalpy_ev": 15.082}
{"substituent": "phenoxy", "molecule": "N#CC(O)COc1ccccc1", "product": "N#CC([O-])COc1ccccc1", "deprotonation_enthalpy_ev": 15.089}
{"substituent": "4-chlorophenyl", "molecule": "N#CC(O)Cc1ccc(Cl)cc1", "product": "N#CC([O-])Cc1ccc(Cl)cc1", "deprotonation_enthalpy_ev": 15.107}
{"substituent": "acetyl", "molecule": "CC(=O)CC(O)C#N", "product": "CC(=O)CC([O-])C#N", "deprotonation_enthalpy_ev": 15.161}
{"substituent": "fluoromethyl", "molecule": "N#CC(O)CCF", "product": "N#CC([O-])CCF", "deprotonation_enthalpy_ev": 15.203}
{"substituent": "ethynyl", "molecule": "C#CCC(O)C#N", "product": "C#CCC([O-])C#N", "deprotonation_enthalpy_ev": 15.222}
{"substituent": "2-oxopropyl", "molecule": "CC(=O)CCC(O)C#N", "product": "CC(=O)CCC([O-])C#N", "deprotonation_enthalpy_ev": 15.271}
{"substituent": "phenyl", "molecule": "N#CC(O)Cc1ccccc1", "product": "N#CC([O-])Cc1ccccc1", "deprotonation_enthalpy_ev": 15.277}
{"substituent": "isopropenyl", "molecule": "C=C(C)CC(O)C#N", "product": "C=C(C)CC([O-])C#N", "deprotonation_enthalpy_ev": 15.304}
{"substituent": "methoxy", "molecule": "COCC(O)C#N", "product": "COCC([O-])C#N", "deprotonation_enthalpy_ev": 15.332}
{"substituent": "allyl", "molecule": "C=CCCC(O)C#N", "product": "C=CCCC([O-])C#N", "deprotonation_enthalpy_ev": 15.362}
{"substituent": "ethyl", "molecule": "CCCC(O)C#N", "product": "CCCC([O-])C#N", "deprotonation_enthalpy_ev": 15.409}
{"substituent": "methyl", "molecule": "CCC(O)C#N", "product": "CCC([O-])C#N", "deprotonation_enthalpy_ev": 15.424}
{"substituent": "methoxymethyl", "molecule": "COCCC(O)C#N", "product": "COCCC([O-])C#N", "deprotonation_enthalpy_ev": 15.462}
{"substituent": "H", "molecule": "CC(O)C#N", "product": "CC([O-])C#N", "deprotonation_enthalpy_ev": 15.470}